## Computed enthalpies of homolysis (isolated molecules, 298.15 K, some bonds left out, ±3 kJ/mol)

### CN1CCC(C=CS(=O)(=O)c2ncc(F)[nH]2)(NNC(F)F)C(Cl)C1

| bond | radicals formed | enthalpy of homolysis (kJ/mol) |
| --- | --- | --- |
| C-N | methyl radical ([CH3]) + O=S(=O)(C=CC1(NNC(F)F)CC[N]CC1Cl)c1ncc(F)[nH]1 | 341 |
| C-C | CN1CC[C](NNC(F)F)C(Cl)C1 + [CH]=CS(=O)(=O)c1ncc(F)[nH]1 | 380 |
| C-S | [CH]=CC1(NNC(F)F)CCN(C)CC1Cl + O=[S](=O)c1ncc(F)[nH]1 | 333 |
| C-S | CN1CCC(C=C[S](=O)=O)(NNC(F)F)C(Cl)C1 + Fc1cn[c][nH]1 | 355 |
| C-F | CN1CCC(C=CS(=O)(=O)c2nc[c][nH]2)(NNC(F)F)C(Cl)C1 + fluorine atom ([F]) | 534 |
| C-N | CN1CC[C](C=CS(=O)(=O)c2ncc(F)[nH]2)C(Cl)C1 + [NH]NC(F)F | 219 |
| N-N | CN1CCC([NH])(C=CS(=O)(=O)c2ncc(F)[nH]2)C(Cl)C1 + [NH]C(F)F | 291 |
| C-N | CN1CCC(C=CS(=O)(=O)c2ncc(F)[nH]2)(N[NH])C(Cl)C1 + F[CH]F | 324 |
| C-F | CN1CCC(C=CS(=O)(=O)c2ncc(F)[nH]2)(NN[CH]F)C(Cl)C1 + fluorine atom ([F]) | 498 |
| C-Cl | CN1C[CH]C(C=CS(=O)(=O)c2ncc(F)[nH]2)(NNC(F)F)CC1 + chlorine atom ([Cl]) | 352 |
| C-H | [CH2]N1CCC(C=CS(=O)(=O)c2ncc(F)[nH]2)(NNC(F)F)C(Cl)C1 + hydrogen atom ([H]) | 393 |
| C-H | CN1[CH]CC(C=CS(=O)(=O)c2ncc(F)[nH]2)(NNC(F)F)C(Cl)C1 + hydrogen atom ([H]) | 383 |
| C-H | CN1C[CH]C(C=CS(=O)(=O)c2ncc(F)[nH]2)(NNC(F)F)C(Cl)C1 + hydrogen atom ([H]) | 426 |
| C-H | CN1CCC([C]=CS(=O)(=O)c2ncc(F)[nH]2)(NNC(F)F)C(Cl)C1 + hydrogen atom ([H]) | 441 |
| C-H | CN1CCC(C=[C]S(=O)(=O)c2ncc(F)[nH]2)(NNC(F)F)C(Cl)C1 + hydrogen atom ([H]) | 471 |
| C-H | CN1CCC(C=CS(=O)(=O)c2n[c]c(F)[nH]2)(NNC(F)F)C(Cl)C1 + hydrogen atom ([H]) | 488 |
| N-H | CN1CCC(C=CS(=O)(=O)C2=NC=C(F)[N]2)(NNC(F)F)C(Cl)C1 + hydrogen atom ([H]) | 391 |
| N-H | CN1CCC(C=CS(=O)(=O)c2ncc(F)[nH]2)([N]NC(F)F)C(Cl)C1 + hydrogen atom ([H]) | 338 |
| N-H | CN1CCC(C=CS(=O)(=O)c2ncc(F)[nH]2)(N[N]C(F)F)C(Cl)C1 + hydrogen atom ([H]) | 354 |
| C-H | CN1CCC(C=CS(=O)(=O)c2ncc(F)[nH]2)(NN[C](F)F)C(Cl)C1 + hydrogen atom ([H]) | 419 |
| C-H | CN1CCC(C=CS(=O)(=O)c2ncc(F)[nH]2)(NNC(F)F)[C](Cl)C1 + hydrogen atom ([H]) | 408 |

### CN1CCC2(C(=O)C(C(=O)Nc3ncsn3)C(C)(C)C)CCCC12

| bond | radicals formed | enthalpy of homolysis (kJ/mol) |
| --- | --- | --- |
| C-N | methyl radical ([CH3]) + CC(C)(C)C(C(=O)Nc1ncsn1)C(=O)C12CCCC1[N]CC2 | 332 |
| C-C | CN1CC[C]2CCCC21 + CC(C)(C)C([C]=O)C(=O)Nc1ncsn1 | 359 |
| C-C | CN1CCC2([C]=O)CCCC12 + CC(C)(C)[CH]C(=O)Nc1ncsn1 | 311 |
| C-C | CN1CCC2(C(=O)[CH]C(C)(C)C)CCCC12 + O=[C]Nc1ncsn1 | 328 |
| C-N | CN1CCC2(C(=O)C([C]=O)C(C)(C)C)CCCC12 + [NH]c1ncsn1 | 372 |
| C-N | CN1CCC2(C(=O)C(C([NH])=O)C(C)(C)C)CCCC12 + [c]1ncsn1 | 483 |
| C-C | CN1CCC2(C(=O)[CH]C(=O)Nc3ncsn3)CCCC12 + tert-butyl radical (C[C](C)C) | 316 |
| C-C | C[C](C)C(C(=O)Nc1ncsn1)C(=O)C12CCCC1N(C)CC2 + methyl radical ([CH3]) | 352 |
| C-H | [CH2]N1CCC2(C(=O)C(C(=O)Nc3ncsn3)C(C)(C)C)CCCC12 + hydrogen atom ([H]) | 397 |
| C-H | CN1[CH]CC2(C(=O)C(C(=O)Nc3ncsn3)C(C)(C)C)CCCC12 + hydrogen atom ([H]) | 386 |
| C-H | CN1C[CH]C2(C(=O)C(C(=O)Nc3ncsn3)C(C)(C)C)CCCC12 + hydrogen atom ([H]) | 416 |
| C-H | CN1CCC2(C(=O)[C](C(=O)Nc3ncsn3)C(C)(C)C)CCCC12 + hydrogen atom ([H]) | 400 |
| N-H | CN1CCC2(C(=O)C(C(=O)[N]c3ncsn3)C(C)(C)C)CCCC12 + hydrogen atom ([H]) | 431 |
| C-H | CN1CCC2(C(=O)C(C(=O)Nc3n[c]sn3)C(C)(C)C)CCCC12 + hydrogen atom ([H]) | 473 |
| C-H | [CH2]C(C)(C)C(C(=O)Nc1ncsn1)C(=O)C12CCCC1N(C)CC2 + hydrogen atom ([H]) | 425 |
| C-H | CN1CCC2(C(=O)C(C(=O)Nc3ncsn3)C(C)(C)C)[CH]CCC12 + hydrogen atom ([H]) | 407 |
| C-H | CN1CCC2(C(=O)C(C(=O)Nc3ncsn3)C(C)(C)C)C[CH]CC12 + hydrogen atom ([H]) | 415 |
| C-H | CN1CCC2(C(=O)C(C(=O)Nc3ncsn3)C(C)(C)C)CC[CH]C12 + hydrogen atom ([H]) | 416 |
| C-H | CN1CCC2(C(=O)C(C(=O)Nc3ncsn3)C(C)(C)C)CCC[C]12 + hydrogen atom ([H]) | 382 |